## Reaction enthalpies from bond strengths, calculated (gas phase, 298.15 K, bond dissociation enthalpies in kcal/mol, ±0.6 kcal/mol)

O=Cc1cc([N+](=O)[O-])nc(Cl)n1 + O -> O=[N+]([O-])c1cc(O)nc(Cl)n1 + C=O; broken C-C in O=Cc1cc([N+](=O)[O-])nc(Cl)n1 92.2, O-H in O 118.6; formed C-O in O=[N+]([O-])c1cc(O)nc(Cl)n1 118.3, C-H in C=O 88.1; ΔH 210.8 - 206.4 = 4.4 kcal/mol

OCc1cc(C(F)(F)F)nc(C2CC2)n1 + Cl -> OCCl + FC(F)(F)c1ccnc(C2CC2)n1; broken C-C in OCc1cc(C(F)(F)F)nc(C2CC2)n1 97.8, Cl-H in Cl 103.0; formed C-Cl in OCCl 83.2, C-H in FC(F)(F)c1ccnc(C2CC2)n1 106.9; ΔH 200.8 - 190.1 = 10.7 kcal/mol

OCc1cc(S)nc(C(F)(F)F)n1 + F -> OCF + FC(F)(F)c1nccc(S)n1; broken C-C in OCc1cc(S)nc(C(F)(F)F)n1 98.7, F-H in F 136.3; formed C-F in OCF 116.6, C-H in FC(F)(F)c1nccc(S)n1 108.4; ΔH 235.0 - 225.0 = 10.0 kcal/mol